Tautomeric equilibria (computed, gas phase, 298.15 K, ±0.7 kcal/mol)

tautomer A: tautomer B, ΔH (A to B) (kcal/mol), ΔG (A to B) (kcal/mol)
- Cc1cccc(N(CN=O)OC(F)F)c1: Cc1cccc(N(C=NO)OC(F)F)c1, -15.9, -14.9